Isomers of C23H24 (computed, isolated molecules, 298.15 K, machine-learned potential, ±0.3 kcal/mol)

{"isomer": "C(#C[C@H]1CC[C@H]2CCCC[C@@H]2c2ccccc21)c1ccccc1", "enthalpy_above_the_lowest_of_these_kcal_per_mol": 0.0}
{"isomer": "C(#C[C@H]1CC[C@@H]2CCCC[C@@H]2c2ccccc21)c1ccccc1", "enthalpy_above_the_lowest_of_these_kcal_per_mol": 0.7}
{"isomer": "C(#C[C@H]1CC[C@@H]2CCCC[C@H]2c2ccccc21)c1ccccc1", "enthalpy_above_the_lowest_of_these_kcal_per_mol": 1.1}
{"isomer": "C(#C[C@H]1CC[C@H]2CCCC[C@H]2c2ccccc21)c1ccccc1", "enthalpy_above_the_lowest_of_these_kcal_per_mol": 1.8}